# Reaction enthalpies from bond strengths, computed (isolated molecules, 298.15 K, bond dissociation enthalpies in kJ/mol, machine-learned potential, ±2 kJ/mol)

O=[N+]([O-])c1cc(Cl)[nH]n1 + methane, C -> Cc1cc([N+](=O)[O-])n[nH]1 + hydrogen chloride, Cl: ΔH -45.4 kJ/mol
  broken: C-Cl in O=[N+]([O-])c1cc(Cl)[nH]n1 418.9, C-H in methane, C 438.0
  formed: C-C in Cc1cc([N+](=O)[O-])n[nH]1 471.2, Cl-H in hydrogen chloride, Cl 431.1

O=C(O)OCc1ccc([N+](=O)[O-])cc1 + hydrogen chloride, Cl -> O=C(O)OCc1ccc([N+](=O)[O-])cc1Cl + hydrogen, [H][H]: ΔH 68.0 kJ/mol
  broken: C-H in O=C(O)OCc1ccc([N+](=O)[O-])cc1 475.9, Cl-H in hydrogen chloride, Cl 431.1
  formed: C-Cl in O=C(O)OCc1ccc([N+](=O)[O-])cc1Cl 403.6, H-H in hydrogen, [H][H] 435.4